## Computed heats of reaction (isolated molecules, 298.15 K, machine-learned potential, ±4 kJ/mol)

reaction: type; reaction enthalpy (kJ/mol); ΔG (kJ/mol); log10 K
CSc1cccc(C(=O)OCC(N)=O)c1 + ClCl → CSc1cccc(C(=O)OC(Cl)C(N)=O)c1 + Cl: chlorination of a saturated carbon; -111.1; -109.7; 19.2
CSc1cccc(C(=O)OCC2CC2)c1 + O[N+](=O)[O-] → CSc1cccc(C(=O)OCC2CC2)c1[N+](=O)[O-] + O: nitration of the aromatic ring with nitric acid; -91.4; -85.2; 14.9